## Enthalpies of isomers (calculated, gas phase, 298.15 K)

### C5H6BF3O4 (±0.01 eV)

isomer	enthalpy above the lowest of these (eV)
O=C[C@@H](/C=C\B(O)O)OC(F)(F)F	0.060
O=C[C@@H](/C=C/B(O)O)OC(F)(F)F	0.000

### C5H6BrNO (±0.008 eV)

isomer	enthalpy above the lowest of these (eV)
C=C(Br)/C=C/C(N)=O	0.000
C=C(Br)/C=C\C(N)=O	0.269

### C4H8N2O (±0.007 eV)

isomer	enthalpy above the lowest of these (eV)
C/C=N/C(=O)CN	0.000
C/C=N\C(=O)CN	0.034

### C13H12O3 (±0.011 eV)

isomer	enthalpy above the lowest of these (eV)
C#CC[C@@H](O)/C=C/C(=O)Oc1ccccc1	0.000
C#CC[C@@H](O)/C=C\C(=O)Oc1ccccc1	0.033

### C6H13PSi (±0.008 eV)

isomer	enthalpy above the lowest of these (eV)
C=C([SiH3])/C=C/P(C)C	0.000
C=C([SiH3])/C=C\P(C)C	0.191

### C12H18N2O6S (±0.013 eV)

isomer	enthalpy above the lowest of these (eV)
COc1ccc(O)c(S(=O)(=O)N[C@@H]2CCC[C@@H]2NO)c1O	0.029
COc1ccc(O)c(S(=O)(=O)N[C@@H]2CCC[C@H]2NO)c1O	0.000

### C12H10F4O2 (±0.03 eV)

isomer	enthalpy above the lowest of these (eV)
C=C[C@@H](O/C=C\c1ccc(F)cc1)OC(F)(F)F	1.369
C#Cc1c(C)c(C)c(OC(F)(F)F)c(F)c1CO	1.759
O=C1[C@@H](OC(F)(F)F)CC[C@@H]1c1ccc(F)cc1	0.057
O=C(CF)CCC(=O)c1ccc(C(F)(F)F)cc1	0.000
O=C(/C=C/[C@@H](O)CF)c1ccc(C(F)(F)F)cc1	0.578

### C7H6BrNO2 (±0.02 eV)

isomer	enthalpy above the lowest of these (eV)
NC(=O)c1cccc(Br)c1O	0.000
Cc1cc(Br)cc(C(=O)O)n1	0.148
COC(=O)c1cc(Br)ccn1	0.923
COC(=O)c1ccnc(Br)c1	0.832
CC(=O)Oc1cccnc1Br	0.837
O=CCOc1cc(Br)ccn1	1.534
COC(=O)c1cccnc1Br	1.022
CC(=O)Oc1cc(Br)ccn1	0.689